**Deprotonation enthalpies, computed (isolated molecules, 298.15 K, from a machine-learned potential, ±0.5 kcal/mol)**

NNc1oc(C(F)(F)F)c(NN)c1OCCO

ion formed,atom,deprotonation enthalpy (kcal/mol)
N[N-]c1oc(C(F)(F)F)c(NN)c1OCCO,N,337.8
N[N-]c1c(C(F)(F)F)oc(NN)c1OCCO,N,347.6
NNc1oc(C(F)(F)F)c(NN)c1OCC[O-],O,355.9

CC(=O)c1ccccc1N(C)C

ion formed,atom,deprotonation enthalpy (kcal/mol)
[CH2-]C(=O)c1ccccc1N(C)C,C,361.5

OCN1CCC(Br)C1

ion formed,atom,deprotonation enthalpy (kcal/mol)
[O-]CN1CCC(Br)C1,O,360.6